Enthalpies of isomers (computed, isolated molecules, 298.15 K, ±0.8 kJ/mol)

C8H7NO2S

isomer: ΔH relative to the lowest isomer listed (kJ/mol)
O=C[C@@H]1NC(=O)[C@H]1c1cccs1: 1.2
O=C[C@@H]1NC(=O)[C@@H]1c1cccs1: 0.0

C5H10O4S

CS(=O)(=O)C[C@@H](O)[C@H]1CO1: 3.0
CS(=O)(=O)C[C@@H](O)[C@@H]1CO1: 0.0

C6H10O3S

C[S@@](=O)[C@H]1CC[C@H](O)C1=O: 0.0
C[S@@](=O)[C@@H]1CC[C@H](O)C1=O: 2.1
C[S@@](=O)[C@@H]1CC[C@@H](O)C1=O: 3.8
C[S@@](=O)[C@H]1CC[C@@H](O)C1=O: 1.0

C7H14OS

CO[C@@H]1CCCC[C@H]1S: 0.0
CO[C@@H]1CCCC[C@@H]1S: 1.2